Calculated tautomeric equilibria (gas phase, 298.15 K, ±0.4 kcal/mol)

{"tautomer_a": "NCC(N)=O", "tautomer_b": "N=CC(N)O", "delta_h_a_to_b_kcal_per_mol": 21.6, "delta_g_a_to_b_kcal_per_mol": 22.1}
{"tautomer_a": "NCC(N)=O", "tautomer_b": "NC=C(N)O", "delta_h_a_to_b_kcal_per_mol": 20.7, "delta_g_a_to_b_kcal_per_mol": 21.2}
{"tautomer_a": "NCC(N)=O", "tautomer_b": "N=C(O)CN", "delta_h_a_to_b_kcal_per_mol": 12.1, "delta_g_a_to_b_kcal_per_mol": 12.5}
{"tautomer_a": "ON=CC1(F)CCCC1", "tautomer_b": "O=NCC1(F)CCCC1", "delta_h_a_to_b_kcal_per_mol": 14.6, "delta_g_a_to_b_kcal_per_mol": 14.1}
{"tautomer_a": "NC(=O)c1cc(C(N)=O)on1", "tautomer_b": "N=C(O)c1cc(C(N)=O)no1", "delta_h_a_to_b_kcal_per_mol": 11.9, "delta_g_a_to_b_kcal_per_mol": 12.4}
{"tautomer_a": "NC(=O)c1cc(C(N)=O)on1", "tautomer_b": "N=C(O)c1cc(C(=N)O)on1", "delta_h_a_to_b_kcal_per_mol": 25.3, "delta_g_a_to_b_kcal_per_mol": 26.2}
{"tautomer_a": "NC(=O)c1cc(C(N)=O)on1", "tautomer_b": "N=C(O)c1cc(C(N)=O)on1", "delta_h_a_to_b_kcal_per_mol": 12.9, "delta_g_a_to_b_kcal_per_mol": 13.5}
{"tautomer_a": "CS(=O)(=O)CC(=O)OCBr", "tautomer_b": "CS(=O)(=O)C=C(O)OCBr", "delta_h_a_to_b_kcal_per_mol": 14.3, "delta_g_a_to_b_kcal_per_mol": 15.1}